**Bond lengths and angles, calculated (gas phase, atoms numbered as in the SMILES, hydrogens last)**

**COCCNC(=O)CC(F)F**

| bond | length (Å) |
| --- | --- |
| C1-O2 | 1.410 |
| O2-C3 | 1.412 |
| C3-C4 | 1.510 |
| C4-N5 | 1.447 |
| N5-C6 | 1.352 |
| C6=O7 | 1.220 |
| C6-C8 | 1.516 |
| C8-C9 | 1.505 |
| C9-F10 | 1.362 |
| C9-F11 | 1.359 |
| C1-H12 | 1.086 |
| C1-H13 | 1.093 |
| C1-H14 | 1.094 |
| C3-H15 | 1.096 |
| C3-H16 | 1.096 |
| C4-H17 | 1.087 |
| C4-H18 | 1.090 |
| N5-H19 | 1.005 |
| C8-H20 | 1.089 |
| C8-H21 | 1.089 |
| C9-H22 | 1.087 |

| angle | value (degrees) |
| --- | --- |
| C1-O2-C3 | 111.8 |
| O2-C3-C4 | 107.3 |
| C3-C4-N5 | 110.8 |
| C4-N5-C6 | 121.9 |
| N5-C6-O7 | 123.9 |
| N5-C6-C8 | 115.6 |
| O7-C6-C8 | 120.6 |
| C6-C8-C9 | 109.5 |
| C8-C9-F10 | 109.5 |
| C8-C9-F11 | 109.8 |
| F10-C9-F11 | 106.9 |

**COCCNC(=O)C[C@H]1CO1**

| bond | length (Å) |
| --- | --- |
| C1-O2 | 1.409 |
| O2-C3 | 1.408 |
| C3-C4 | 1.512 |
| C4-N5 | 1.446 |
| N5-C6 | 1.358 |
| C6=O7 | 1.219 |
| C6-C8 | 1.520 |
| C8-C9 | 1.507 |
| C9-C10 | 1.460 |
| C10-O11 | 1.443 |
| O11-C9 | 1.434 |
| C1-H12 | 1.095 |
| C1-H13 | 1.086 |
| C1-H14 | 1.094 |
| C3-H15 | 1.099 |
| C3-H16 | 1.097 |
| C4-H17 | 1.088 |
| C4-H18 | 1.092 |
| N5-H19 | 1.010 |
| C8-H20 | 1.092 |
| C8-H21 | 1.088 |
| C9-H22 | 1.084 |
| C10-H23 | 1.082 |
| C10-H24 | 1.083 |

| angle | value (degrees) |
| --- | --- |
| C1-O2-C3 | 111.6 |
| O2-C3-C4 | 109.0 |
| C3-C4-N5 | 111.9 |
| C4-N5-C6 | 121.7 |
| N5-C6-O7 | 123.8 |
| N5-C6-C8 | 114.7 |
| O7-C6-C8 | 121.5 |
| C6-C8-C9 | 116.4 |
| C8-C9-C10 | 123.7 |
| C8-C9-O11 | 117.7 |
| C10-C9-O11 | 59.8 |
| C9-C10-O11 | 59.2 |
| C10-O11-C9 | 61.0 |

**COCCNC(=O)CF**

| bond | length (Å) |
| --- | --- |
| C1-O2 | 1.410 |
| O2-C3 | 1.411 |
| C3-C4 | 1.509 |
| C4-N5 | 1.446 |
| N5-C6 | 1.345 |
| C6=O7 | 1.220 |
| C6-C8 | 1.514 |
| C8-F9 | 1.387 |
| C1-H10 | 1.085 |
| C1-H11 | 1.094 |
| C1-H12 | 1.094 |
| C3-H13 | 1.096 |
| C3-H14 | 1.096 |
| C4-H15 | 1.091 |
| C4-H16 | 1.088 |
| N5-H17 | 1.006 |
| C8-H18 | 1.088 |
| C8-H19 | 1.087 |

| angle | value (degrees) |
| --- | --- |
| C1-O2-C3 | 111.8 |
| O2-C3-C4 | 107.6 |
| C3-C4-N5 | 110.7 |
| C4-N5-C6 | 122.4 |
| N5-C6-O7 | 125.5 |
| N5-C6-C8 | 115.5 |
| O7-C6-C8 | 119.0 |
| C6-C8-F9 | 112.3 |

**COCCNC(=O)CN(C)C**

| bond | length (Å) |
| --- | --- |
| C1-O2 | 1.408 |
| O2-C3 | 1.413 |
| C3-C4 | 1.512 |
| C4-N5 | 1.445 |
| N5-C6 | 1.351 |
| C6=O7 | 1.221 |
| C6-C8 | 1.521 |
| C8-N9 | 1.453 |
| N9-C10 | 1.457 |
| N9-C11 | 1.453 |
| C1-H12 | 1.086 |
| C1-H13 | 1.094 |
| C1-H14 | 1.094 |
| C3-H15 | 1.097 |
| C3-H16 | 1.095 |
| C4-H17 | 1.088 |
| C4-H18 | 1.088 |
| N5-H19 | 1.008 |
| C8-H20 | 1.091 |
| C8-H21 | 1.098 |
| C10-H22 | 1.089 |
| C10-H23 | 1.089 |
| C10-H24 | 1.100 |
| C11-H25 | 1.088 |
| C11-H26 | 1.100 |
| C11-H27 | 1.088 |

| angle | value (degrees) |
| --- | --- |
| C1-O2-C3 | 111.5 |
| O2-C3-C4 | 108.1 |
| C3-C4-N5 | 112.0 |
| C4-N5-C6 | 121.0 |
| N5-C6-O7 | 123.9 |
| N5-C6-C8 | 114.3 |
| O7-C6-C8 | 121.7 |
| C6-C8-N9 | 113.0 |
| C8-N9-C10 | 110.5 |
| C8-N9-C11 | 110.7 |
| C10-N9-C11 | 110.1 |

**COCCNC(=O)CNC(C)=O**

| bond | length (Å) |
| --- | --- |
| C1-O2 | 1.411 |
| O2-C3 | 1.414 |
| C3-C4 | 1.526 |
| C4-N5 | 1.447 |
| N5-C6 | 1.355 |
| C6=O7 | 1.220 |
| C6-C8 | 1.524 |
| C8-N9 | 1.453 |
| N9-C10 | 1.357 |
| C10-C11 | 1.503 |
| C10=O12 | 1.225 |
| C1-H13 | 1.093 |
| C1-H14 | 1.094 |
| C1-H15 | 1.086 |
| C3-H16 | 1.096 |
| C3-H17 | 1.088 |
| C4-H18 | 1.088 |
| C4-H19 | 1.089 |
| N5-H20 | 1.012 |
| C8-H21 | 1.088 |
| C8-H22 | 1.085 |
| N9-H23 | 1.004 |
| C11-H24 | 1.090 |
| C11-H25 | 1.086 |
| C11-H26 | 1.088 |

| angle | value (degrees) |
| --- | --- |
| C1-O2-C3 | 113.2 |
| O2-C3-C4 | 113.4 |
| C3-C4-N5 | 111.6 |
| C4-N5-C6 | 120.0 |
| N5-C6-O7 | 124.2 |
| N5-C6-C8 | 113.5 |
| O7-C6-C8 | 122.2 |
| C6-C8-N9 | 109.6 |
| C8-N9-C10 | 121.4 |
| N9-C10-C11 | 115.8 |
| N9-C10-O12 | 122.0 |
| C11-C10-O12 | 122.2 |

**COCCNC(=O)COc1ccccc1**

| bond | length (Å) |
| --- | --- |
| C1-O2 | 1.411 |
| O2-C3 | 1.412 |
| C3-C4 | 1.512 |
| C4-N5 | 1.447 |
| N5-C6 | 1.349 |
| C6=O7 | 1.220 |
| C6-C8 | 1.524 |
| C8-O9 | 1.416 |
| O9-C10 | 1.369 |
| C10:C11 | 1.395 |
| C11:C12 | 1.385 |
| C12:C13 | 1.394 |
| C13:C14 | 1.387 |
| C14:C15 | 1.395 |
| C15:C10 | 1.392 |
| C1-H16 | 1.093 |
| C1-H17 | 1.086 |
| C1-H18 | 1.094 |
| C3-H19 | 1.096 |
| C3-H20 | 1.096 |
| C4-H21 | 1.087 |
| C4-H22 | 1.089 |
| N5-H23 | 1.007 |
| C8-H24 | 1.089 |
| C8-H25 | 1.088 |
| C11-H26 | 1.081 |
| C12-H27 | 1.081 |
| C13-H28 | 1.080 |
| C14-H29 | 1.081 |
| C15-H30 | 1.080 |

| angle | value (degrees) |
| --- | --- |
| C1-O2-C3 | 112.0 |
| O2-C3-C4 | 107.1 |
| C3-C4-N5 | 109.7 |
| C4-N5-C6 | 121.8 |
| N5-C6-O7 | 125.0 |
| N5-C6-C8 | 114.4 |
| O7-C6-C8 | 120.5 |
| C6-C8-O9 | 113.6 |
| C8-O9-C10 | 116.8 |
| O9-C10-C11 | 115.4 |
| O9-C10-C15 | 124.3 |
| C11-C10-C15 | 120.3 |
| C10-C11-C12 | 119.9 |
| C11-C12-C13 | 120.5 |